## Conformers of O[C@H](c1cncs1)[C@H]1CCCCC[C@H]2SCC[C@@H]3NCCC[C@@]231, calculated (gas phase, atoms numbered as in the SMILES, hydrogens last, machine-learned potential, ±0.004 eV)

conformer: shape | ΔE (eV)
1: H24-O1-C2-C3 -173°; O1-C2-C3-C4 133°; O1-C2-C8-C9 169°; hydrogen bond O1-H···N19 1.69 Å | 0.000
2: H24-O1-C2-C3 150°; O1-C2-C3-C4 -44°; O1-C2-C8-C9 160°; hydrogen bond O1-H···N19 1.68 Å | 0.026
3: H24-O1-C2-C3 152°; O1-C2-C3-C4 -45°; O1-C2-C8-C9 160°; hydrogen bond O1-H···N19 1.69 Å | 0.026
4: H24-O1-C2-C3 -177°; O1-C2-C3-C4 -62°; O1-C2-C8-C9 163°; hydrogen bond O1-H···N19 1.69 Å | 0.072
5: H24-O1-C2-C3 -170°; O1-C2-C3-C4 118°; O1-C2-C8-C9 177°; hydrogen bond O1-H···N19 1.75 Å | 0.231